**Enthalpies of homolysis of methoxymethylcyclohexane (COCC1CCCCC1) (calculated, gas phase, 298.15 K, from a machine-learned potential, ±0.02 eV)**

bond: radicals formed; enthalpy of homolysis (eV)
C-O: methyl radical ([CH3]) + [O]CC1CCCCC1; 3.617
C-O: methoxy radical (C[O]) + [CH2]C1CCCCC1; 3.730
C-C: [CH2]OC + [CH]1CCCCC1; 3.738
C-H: [CH2]OCC1CCCCC1 + hydrogen atom ([H]); 4.166
C-H: CO[CH]C1CCCCC1 + hydrogen atom ([H]); 4.134
C-H: COC[C]1CCCCC1 + hydrogen atom ([H]); 4.260
C-H: COCC1[CH]CCCC1 + hydrogen atom ([H]); 4.308
C-H: COCC1C[CH]CCC1 + hydrogen atom ([H]); 4.292
C-H: COCC1CC[CH]CC1 + hydrogen atom ([H]); 4.296